**Calculated reaction thermochemistry (gas phase, 298.15 K, ±3 kJ/mol)**

| reaction | heat of reaction (kJ/mol) |
| --- | --- |
| C#CCC=CSC(C=C)c1ccc(C)cc1 + 1,3-butadiene (C=CC=C) ⇌ C#CCC1CC=CCC1SC(C=C)c1ccc(C)cc1 | -168 |
| C#CCC=CSC(C=C)c1ccc(C)cc1 + chlorine (ClCl) ⇌ C#CCC=CSC(C=C)c1ccc(C)c(Cl)c1 + hydrogen chloride (Cl) | -125 |
| C#CCC=CSC(C=C)c1ccc(C)cc1 + chlorine (ClCl) ⇌ C#CCC=CSC(C=C)c1ccc(C)cc1Cl + hydrogen chloride (Cl) | -121 |
| C#CCC=CSC(C=C)c1ccc(C)cc1 + 1,3-butadiene (C=CC=C) ⇌ C#CCC=CSC(c1ccc(C)cc1)C1CC=CCC1 | -170 |
| C#CCC=CSC(C=C)c1ccc(F)cc1 + bromine (BrBr) ⇌ C#CCC=CSC(c1ccc(F)cc1)C(Br)CBr | -121 |
| C#CCC=CSC(C=C)c1ccc(F)cc1 + hydrogen ([H][H]) ⇌ C=CCC=CSC(C=C)c1ccc(F)cc1 | -173 |
| C#CCC=CSC(C=C)c1ccc(F)cc1 + 1,3-butadiene (C=CC=C) ⇌ C#CCC=CSC(c1ccc(F)cc1)C1CC=CCC1 | -168 |
| C#CCC=CSC(C=C)c1ccc(F)cc1 + water (O) ⇌ C#CCCC(O)SC(C=C)c1ccc(F)cc1 | -46 |
| C#CCC=CSC(F)C=C + water (O) ⇌ C#CCC=CSC(F)C(C)O | -57 |
| C#CCC=CSC(F)C=C + 1,3-butadiene (C=CC=C) ⇌ C#CCC1CC=CCC1SC(F)C=C | -170 |
| C#CCC=CSC(F)C=C + chlorine (ClCl) ⇌ C#CC(Cl)C=CSC(F)C=C + hydrogen chloride (Cl) | -108 |
| C#CCC=CSC(F)C=C + hydrogen bromide (Br) ⇌ C#CCC(Br)CSC(F)C=C | -75 |
| C=CC(Br)SC=CB(O)O + hydrogen chloride (Cl) ⇌ C=CC(Br)SC(Cl)CB(O)O | -55 |
| C=CC(Br)SC=CB(O)O + 1,3-butadiene (C=CC=C) ⇌ OB(O)C=CSC(Br)C1CC=CCC1 | -171 |
| C=CC(Br)SC=CB(O)O + chlorine (ClCl) ⇌ C=CC(Cl)(Br)SC=CB(O)O + hydrogen chloride (Cl) | -101 |
| C=CC(Br)SC=CB(O)O + hydrogen bromide (Br) ⇌ C=CC(Br)SCC(Br)B(O)O | -56 |